Conformers, calculated (gas phase, atoms numbered as in the SMILES, hydrogens last, from a machine-learned potential, ±0.4 kJ/mol)

CS[C@]1(Br)N(C)NC[C@]1(C(C)=O)C(C)(C)O

conformer: shape, ΔE (kJ/mol)
1: C1-S2-C3-Br4 165°; C8-C9-C10-C11 -6°; C8-C9-C13-C14 71°; C9-C13-O16-H35 -39°; hydrogen bond O16-H···O12 1.87 Å, 0.00
2: C1-S2-C3-Br4 -52°; C8-C9-C10-C11 -14°; C8-C9-C13-C14 -57°; C9-C13-O16-H35 169°, 4.32
3: C1-S2-C3-Br4 161°; C8-C9-C10-C11 171°; C8-C9-C13-C14 70°; C9-C13-O16-H35 37°, 4.97

CS[C@]1(Br)N(C)NC[C@@]1(C(C)=O)C(C)(C)O

1: C1-S2-C3-Br4 -47°; C8-C9-C10-C11 -31°; C8-C9-C13-C14 -58°; C9-C13-O16-H35 54°; hydrogen bond O16-H···O12 1.80 Å, 0.00
2: C1-S2-C3-Br4 35°; C8-C9-C10-C11 -1°; C8-C9-C13-C14 -66°; C9-C13-O16-H35 44°; hydrogen bond O16-H···O12 1.90 Å, 6.02
3: C1-S2-C3-Br4 158°; C8-C9-C10-C11 -5°; C8-C9-C13-C14 51°; C9-C13-O16-H35 45°; hydrogen bond O16-H···O12 1.92 Å, 6.89
4: C1-S2-C3-Br4 36°; C8-C9-C10-C11 11°; C8-C9-C13-C14 162°; C9-C13-O16-H35 -167°, 7.51